Reaction thermochemistry (calculated, gas phase, 298.15 K, ±2 kJ/mol):

reaction: heat of reaction (kJ/mol)
- CCn1cnnn1 + ClCl = CCn1nnnc1Cl + Cl: -106
- CCn1cnnn1 + ClCl = ClCCn1cnnn1 + Cl: -113
- CCn1cnnn1 + O[N+](=O)[O-] = CCn1nnnc1[N+](=O)[O-] + O: -76
- CCn1cnnn1 + ClCl = CC(Cl)n1cnnn1 + Cl: -113
- CCn1cnnn1 + C = CC + Cn1cnnn1: 21
- NC(=O)c1cnn[nH]1 + ClCl = NC(=O)c1[nH]nnc1Cl + Cl: -115
- NC(=O)c1cnn[nH]1 + C = Cc1cnn[nH]1 + NC=O: 34
- NC(=O)c1cnn[nH]1 + O = N + O=C(O)c1cnn[nH]1: 9
- NC(=O)c1cnn[nH]1 + O[N+](=O)[O-] = NC(=O)c1[nH]nnc1[N+](=O)[O-] + O: -107
- CC#CCSSCC + C = C#CC + CCSSCC: 19
- CC#CCSSCC + C = CC + CC#CCSSC: 17
- CC#CCSSCC + [H][H] = CC=CCSSCC: -167
- CC#CCSSCC + [H][H] = CC#CCS + CCS: -13
- CC#CCSSCC + ClCl = CC#CCSSC(C)Cl + Cl: -122
- CC#CCSSCC + ClCl = CC#CCSSCCCl + Cl: -121
- C=Cc1nc(N)cs1 + Br = Nc1csc(CCBr)n1: -62
- C=Cc1nc(N)cs1 + O = Nc1csc(CCO)n1: -38
- C=Cc1nc(N)cs1 + Br = CC(Br)c1nc(N)cs1: -64
- C=Cc1nc(N)cs1 + O = CC(O)c1nc(N)cs1: -43
- C=Cc1nc(N)cs1 + [H][H] = CCc1nc(N)cs1: -119
- C=Cc1nc(N)cs1 + BrBr = Nc1csc(C(Br)CBr)n1: -106
- C=Cc1nc(N)cs1 + Cl = Nc1csc(CCCl)n1: -53
- C=Cc1nc(N)cs1 + O[N+](=O)[O-] = C=Cc1nc(N)c([N+](=O)[O-])s1 + O: -134